**Calculated enthalpies of homolysis (isolated molecules, 298.15 K, ±0.5 kcal/mol)**

**CC(=O)CCCC(N)=O**

bond	radicals formed	enthalpy of homolysis (kcal/mol)
C-C	methyl radical, [CH3] + NC(=O)CCC[C]=O	85.0
C-C	acetyl radical, C[C]=O + [CH2]CCC(N)=O	85.6
C-C	[CH2]C(C)=O + [CH2]CC(N)=O	85.9
C-C	[CH2]CC(C)=O + [CH2]C(N)=O	87.9
C-C	[CH2]CCC(C)=O + N[C]=O	89.1
C-N	CC(=O)CCC[C]=O + amino radical, [NH2]	99.3
C-H	[CH2]C(=O)CCCC(N)=O + hydrogen atom, [H]	95.9
C-H	CC(=O)[CH]CCC(N)=O + hydrogen atom, [H]	91.8
C-H	CC(=O)C[CH]CC(N)=O + hydrogen atom, [H]	98.4
C-H	CC(=O)CC[CH]C(N)=O + hydrogen atom, [H]	94.7
N-H	CC(=O)CCCC([NH])=O + hydrogen atom, [H]	112.9

**CC(=O)CCCC1CC1**

bond	radicals formed	enthalpy of homolysis (kcal/mol)
C-C	methyl radical, [CH3] + O=[C]CCCC1CC1	84.5
C-C	acetyl radical, C[C]=O + [CH2]CCC1CC1	83.9
C-C	[CH2]C(C)=O + [CH2]CC1CC1	84.2
C-C	[CH2]CC(C)=O + [CH2]C1CC1	86.6
C-C	[CH2]CCC(C)=O + [CH]1CC1	98.6
C-H	[CH2]C(=O)CCCC1CC1 + hydrogen atom, [H]	96.5
C-H	CC(=O)[CH]CCC1CC1 + hydrogen atom, [H]	91.8
C-H	CC(=O)C[CH]CC1CC1 + hydrogen atom, [H]	99.0
C-H	CC(=O)CC[CH]C1CC1 + hydrogen atom, [H]	96.9
C-H	CC(=O)CCC[C]1CC1 + hydrogen atom, [H]	106.1
C-H	CC(=O)CCCC1[CH]C1 + hydrogen atom, [H]	108.7

**CC(=O)CCCCC(=O)O**

bond	radicals formed	enthalpy of homolysis (kcal/mol)
C-C	methyl radical, [CH3] + O=[C]CCCCC(=O)O	85.6
C-C	acetyl radical, C[C]=O + [CH2]CCCC(=O)O	84.8
C-C	[CH2]C(C)=O + [CH2]CCC(=O)O	85.2
C-C	[CH2]CC(C)=O + [CH2]CC(=O)O	90.4
C-C	[CH2]CCC(C)=O + [CH2]C(=O)O	87.2
C-C	[CH2]CCCC(C)=O + O=[C]O	94.1
C-O	CC(=O)CCCC[C]=O + hydroxyl radical, [OH]	110.1
C-H	[CH2]C(=O)CCCCC(=O)O + hydrogen atom, [H]	97.2
C-H	CC(=O)[CH]CCCC(=O)O + hydrogen atom, [H]	91.6
C-H	CC(=O)C[CH]CCC(=O)O + hydrogen atom, [H]	99.4
C-H	CC(=O)CC[CH]CC(=O)O + hydrogen atom, [H]	98.4
C-H	CC(=O)CCC[CH]C(=O)O + hydrogen atom, [H]	93.4
O-H	CC(=O)CCCCC([O])=O + hydrogen atom, [H]	109.7